Torsional profiles of C=C[C@@H](C)Br, computed (isolated molecules, the rest relaxed at each angle, atoms numbered as in the SMILES, hydrogens last, ±0.1 kcal/mol)

C1-C2-C3-C4 angle (degrees): torsional energy (kcal/mol)
0: 0.4
30: 1.8
60: 3.3
90: 1.5
120: 0.0
150: 0.9
180: 2.8
210: 2.0
240: 1.3
270: 2.1
300: 3.0
330: 1.6